**Geometry (calculated, isolated molecules, Å, at the energy minimum)**

12
C5H5NO
C 0.0974 -0.0620 -0.4934
C 0.6399 -1.1584 -1.0358
H -0.8614 1.2058 2.5831
N 1.0720 -1.3839 -3.5750
H -0.1249 2.1201 1.2416
H -0.1820 0.7846 -1.1059
C -0.7495 1.2661 1.5060
H 0.9107 -1.9925 -0.4019
H -1.7218 1.4216 1.0371
O 0.1734 -0.9269 1.6993
C 0.8770 -1.2767 -2.4382
C -0.1308 0.0022 0.9829

Structure: CC(=O)/C=C/C#N

12
C5H5NO
C -1.5804 0.3425 0.0020
H 1.3731 0.6262 0.9018
C 0.7224 -0.1968 -0.9699
H -2.6183 0.5576 -0.2112
C -0.7350 0.1138 -1.0146
H 1.0206 -1.0872 0.9572
H -1.1273 0.1534 -2.0217
H 2.4939 -0.5233 0.1306
O 1.2854 -0.3598 -2.0346
N -1.0375 0.3410 2.5309
C 1.4521 -0.3020 0.3375
C -1.2491 0.3346 1.3921

Structure: CC(=O)/C=C\C#N

43
C14H27NO
C -1.8570 -1.2609 -0.4417
C -1.9920 1.2648 -0.6264
H -2.2821 1.1499 -2.7534
H -1.1254 -2.0713 -0.4820
C 1.6593 1.2951 -0.3214
C 1.6347 0.3159 1.9734
H 2.6547 -1.1456 -0.2686
H -0.4391 0.0291 -1.3893
H -2.1497 -1.4283 -2.5704
C -2.6216 -1.4212 0.8676
C 3.1489 0.4685 2.0648
H 1.1564 1.2190 2.3602
H 3.7045 0.6777 -0.6753
H -4.3946 -0.1289 -0.9670
H 4.6994 1.7656 1.2870
H -1.3776 2.1644 -0.6885
N 1.2314 -2.3405 0.7973
H 3.1820 2.5719 1.6528
H -4.3023 -0.2577 -2.7115
H -3.3470 -2.2854 -1.6162
H 3.6468 -0.4394 1.7095
H -3.1457 -2.3776 0.8790
H 3.4426 2.4019 -0.7879
H 1.0837 -1.3379 -1.0123
C 1.5834 -1.2052 -0.0513
C 3.6149 1.6588 1.2336
H -1.9307 -1.3947 1.7072
C -3.6981 -0.1585 -1.8082
O -0.2806 0.2125 0.6721
H -3.5646 2.0001 -1.9116
H 1.1428 2.1950 0.0226
C 3.1696 1.5131 -0.2171
H 3.4418 0.5949 3.1079
H -3.3629 -0.6362 1.0142
H -2.5905 1.3521 0.2828
H 1.8143 -2.3609 1.6234
H 1.3791 1.1448 -1.3669
C -2.7684 -1.3607 -1.6693
H 1.4066 -3.2048 0.3032
C -2.8977 1.1391 -1.8480
C -1.0756 0.0561 -0.4973
H 1.2683 -0.5114 2.5816
C 1.1379 0.1368 0.5412

Structure: C[C@H]1CCCC[C@H]1OC1(CN)CCCCC1

43
C14H27NO
H 1.1152 4.1362 -1.2393
C -0.7823 0.8916 -1.0088
H 2.3291 -2.1437 1.3813
H -3.1274 -0.3838 -1.0115
H -1.2910 -0.1792 1.9545
H 1.3112 -3.3311 3.2917
C 0.6765 -2.9745 2.4791
H -2.0965 2.0129 -2.3003
H 0.9126 -1.8784 -2.0801
H 1.8345 1.4216 -0.1323
H -1.7374 0.3827 -2.8383
H 0.8343 -0.2398 0.6257
C 0.9490 3.3626 -0.4883
C 0.0242 -0.9529 0.4319
C -1.9863 0.9827 -1.9603
H -0.1581 -2.9814 -0.1639
H 2.4196 2.2021 -1.5778
H 1.9266 -3.7844 0.9121
H -0.1003 -3.7292 2.3262
C 0.0191 -1.6527 2.8532
C 1.5218 2.0282 -0.9839
C -0.9427 1.8305 0.1910
C -0.8161 -1.1241 1.6927
H -0.6026 -1.7683 3.7418
H 0.9037 0.3571 -2.2309
H -1.9670 1.7808 0.5640
C 1.4904 -2.8258 1.2001
O -0.7908 -0.4962 -0.6406
C 0.4865 1.2676 -1.8047
H 2.0001 -3.1141 -1.4419
C 0.6627 -2.2825 0.0339
H 2.2972 -1.4134 -1.0840
H -0.8290 3.9441 0.6130
H -3.6043 1.1421 -0.7233
C -0.5562 3.2577 -0.1883
N -3.2617 0.5213 -1.4437
H -0.2981 1.5072 1.0098
H -1.1319 3.5665 -1.0628
H 1.4860 3.6782 0.4074
H 0.7951 -0.9221 3.1037
C 1.5142 -2.1635 -1.2202
H 0.1885 1.8980 -2.6489
H -1.6185 -1.8306 1.4606

Structure: C[C@H]1CCCC[C@@H]1OC1(CN)CCCCC1